**Conformers, calculated (isolated molecules, atoms numbered as in the SMILES, hydrogens last, machine-learned potential, ±0.1 kcal/mol)**

C[C@@H](c1cccc2onnc12)[C@H](CCO)Oc1cncnn1:

conformer	shape	relative energy (kcal/mol)
1	C1-C2-C3-C4 -136°; C1-C2-C12-C13 -70°; C2-C12-C13-C14 173°; C12-C13-C14-O15 -60°; C13-C14-O15-H35 81°; hydrogen bond O15-H···N22 2.07 Å	0.00
2	C1-C2-C3-C4 23°; C1-C2-C12-C13 60°; C2-C12-C13-C14 63°; C12-C13-C14-O15 -79°; C13-C14-O15-H35 178°	1.72
3	C1-C2-C3-C4 -137°; C1-C2-C12-C13 58°; C2-C12-C13-C14 60°; C12-C13-C14-O15 50°; C13-C14-O15-H35 58°	1.87
4	C1-C2-C3-C4 -138°; C1-C2-C12-C13 58°; C2-C12-C13-C14 69°; C12-C13-C14-O15 -73°; C13-C14-O15-H35 -174°	2.37
5	C1-C2-C3-C4 -107°; C1-C2-C12-C13 -178°; C2-C12-C13-C14 -174°; C12-C13-C14-O15 -51°; C13-C14-O15-H35 -60°	3.05

C[C@@](c1ccccc1)(C1CN(CO)C1)S(N)(=O)=O:

conformer	shape	relative energy (kcal/mol)
1	C1-C2-C3-C4 143°; C1-C2-C9-C10 58°; C10-N11-C12-O13 61°; N11-C12-O13-H32 -67°; C1-C2-S15-N16 -179°; hydrogen bond O13-H···O17 2.04 Å; hydrogen bond N16-H···O13 2.11 Å	0.00
2	C1-C2-C3-C4 176°; C1-C2-C9-C10 41°; C10-N11-C12-O13 -74°; N11-C12-O13-H32 -51°; C1-C2-S15-N16 69°	0.79
3	C1-C2-C3-C4 -5°; C1-C2-C9-C10 42°; C10-N11-C12-O13 74°; N11-C12-O13-H32 51°; C1-C2-S15-N16 66°	1.15
4	C1-C2-C3-C4 147°; C1-C2-C9-C10 -65°; C10-N11-C12-O13 56°; N11-C12-O13-H32 -84°; C1-C2-S15-N16 176°	1.34
5	C1-C2-C3-C4 175°; C1-C2-C9-C10 -68°; C10-N11-C12-O13 55°; N11-C12-O13-H32 -83°; C1-C2-S15-N16 -60°	1.80

C[C@@](c1ccccc1)(c1cncnn1)[C@H](N)[N+](=O)[O-]:

conformer	shape	relative energy (kcal/mol)
1	C1-C2-C3-C4 160°; C1-C2-C9-C10 -84°; C1-C2-C15-N16 177°; C2-C15-N16-H31 -72°; C2-C15-N17-O18 -93°	0.00
2	C1-C2-C3-C4 162°; C1-C2-C9-C10 -88°; C1-C2-C15-N16 -57°; C2-C15-N16-H31 -60°; C2-C15-N17-O18 66°; hydrogen bond N16-H···N14 2.11 Å	1.65
3	C1-C2-C3-C4 65°; C1-C2-C9-C10 -167°; C1-C2-C15-N16 48°; C2-C15-N16-H31 -63°; C2-C15-N17-O18 90°	1.88
4	C1-C2-C3-C4 153°; C1-C2-C9-C10 120°; C1-C2-C15-N16 173°; C2-C15-N16-H31 -59°; C2-C15-N17-O18 85°	2.17

C[C@@](c1ccccc1)(n1nc(F)c(NN)n1)S(C)(=O)=O:

conformer	shape	relative energy (kcal/mol)
1	C1-C2-C3-C4 -66°; C1-C2-N9-N10 176°; C11-C13-N14-N15 -161°; C13-N14-N15-H30 -84°; C1-C2-S17-C18 164°	0.00
2	C1-C2-C3-C4 113°; C1-C2-N9-N10 9°; C11-C13-N14-N15 50°; C13-N14-N15-H30 32°; C1-C2-S17-C18 163°	1.35
3	C1-C2-C3-C4 112°; C1-C2-N9-N10 174°; C11-C13-N14-N15 51°; C13-N14-N15-H30 32°; C1-C2-S17-C18 165°	1.79
4	C1-C2-C3-C4 114°; C1-C2-N9-N10 1°; C11-C13-N14-N15 50°; C13-N14-N15-H30 89°; C1-C2-S17-C18 164°	2.70
5	C1-C2-C3-C4 96°; C1-C2-N9-N10 18°; C11-C13-N14-N15 165°; C13-N14-N15-H30 -29°; C1-C2-S17-C18 -78°	2.93

C[C@@H](c1ccccc1)[C@H](Cc1ccccn1)Oc1cccc(O)c1:

conformer	shape	relative energy (kcal/mol)
1	C1-C2-C3-C4 -133°; C1-C2-C9-C10 63°; C2-C9-C10-C11 172°; C9-C10-C11-C12 96°; C2-C9-O17-C18 -128°	0.00
2	C1-C2-C3-C4 30°; C1-C2-C9-C10 -74°; C2-C9-C10-C11 173°; C9-C10-C11-C12 111°; C2-C9-O17-C18 -74°	0.25
3	C1-C2-C3-C4 38°; C1-C2-C9-C10 -71°; C2-C9-C10-C11 173°; C9-C10-C11-C12 112°; C2-C9-O17-C18 -90°	0.94
4	C1-C2-C3-C4 52°; C1-C2-C9-C10 67°; C2-C9-C10-C11 70°; C9-C10-C11-C12 89°; C2-C9-O17-C18 -157°	1.60
5	C1-C2-C3-C4 58°; C1-C2-C9-C10 73°; C2-C9-C10-C11 85°; C9-C10-C11-C12 164°; C2-C9-O17-C18 -159°	1.84

C[C@@H](c1ccccc1)[C@@H](Cl)Cn1ncnn1:

conformer	shape	relative energy (kcal/mol)
1	C1-C2-C3-C4 64°; C1-C2-C9-Cl10 59°; C2-C9-C11-N12 175°; C9-C11-N12-N13 -59°	0.00
2	C1-C2-C3-C4 58°; C1-C2-C9-Cl10 56°; C2-C9-C11-N12 -70°; C9-C11-N12-N13 68°	0.35
3	C1-C2-C3-C4 58°; C1-C2-C9-Cl10 55°; C2-C9-C11-N12 -69°; C9-C11-N12-N13 -108°	0.39
4	C1-C2-C3-C4 63°; C1-C2-C9-Cl10 60°; C2-C9-C11-N12 176°; C9-C11-N12-N13 118°	0.44
5	C1-C2-C3-C4 63°; C1-C2-C9-Cl10 62°; C2-C9-C11-N12 80°; C9-C11-N12-N13 60°	0.63